## Electron affinities of radicals (calculated, gas phase, 298.15 K, machine-learned potential, ±0.5 kcal/mol)

| radical | anion | electron affinity (kcal/mol) |
| --- | --- | --- |
| COC(O)([CH]C(=O)O)C(F)F | COC(O)([CH-]C(=O)O)C(F)F | 65.7 |
| COC(O)(CC([O])=O)C(F)F | COC(O)(CC(=O)[O-])C(F)F | 97.4 |